## Calculated isomers of C10H11NO4 (isolated molecules, 298.15 K, ±0.03 eV)

isomer: relative enthalpy (eV)
O=C(O)CNC(=O)c1cccc(CO)c1: 0.000
O=C(O)CCOC(=O)Cc1ccncc1: 0.144
COC(=O)[C@H](Nc1ccccc1)C(=O)O: 0.357
CC(=O)N/C=C\C(=O)OCc1ccco1: 1.046